## Reaction enthalpies from bond strengths (computed, isolated molecules, 298.15 K, bond dissociation enthalpies in kJ/mol, from a machine-learned potential, ±3 kJ/mol)

CC(=O)CC=C(O)Cc1ccccc1 + Cl (hydrogen chloride) → Clc1ccccc1 (chlorobenzene) + CC(=O)CC=C(C)O: ΔH 29.9 kJ/mol
  broken: C-C in CC(=O)CC=C(O)Cc1ccccc1 389.0, Cl-H in Cl (hydrogen chloride) 431.1
  formed: C-Cl in Clc1ccccc1 (chlorobenzene) 405.4, C-H in CC(=O)CC=C(C)O 384.8